## Conformers (computed, isolated molecules, atoms numbered as in the SMILES, hydrogens last, machine-learned potential, ±0.4 kJ/mol)

### COc1ccc(CC(Br)Br)cc1

conformer,shape,relative energy (kJ/mol)
1,C1-O2-C3-C4 180°; C5-C6-C7-C8 78°; C6-C7-C8-Br9 -171°,0.0
2,C1-O2-C3-C4 0°; C5-C6-C7-C8 -76°; C6-C7-C8-Br9 -64°,0.4
3,C1-O2-C3-C4 -180°; C5-C6-C7-C8 91°; C6-C7-C8-Br9 63°,3.7
4,C1-O2-C3-C4 180°; C5-C6-C7-C8 180°; C6-C7-C8-Br9 64°,15.0
5,C1-O2-C3-C4 0°; C5-C6-C7-C8 180°; C6-C7-C8-Br9 64°,16.2

### COc1ccc(C[C@@H](S)Br)cc1

conformer,shape,relative energy (kJ/mol)
1,C1-O2-C3-C4 179°; C5-C6-C7-C8 91°; C6-C7-C8-S9 -58°; C7-C8-S9-H21 54°,0.0
2,C1-O2-C3-C4 178°; C5-C6-C7-C8 74°; C6-C7-C8-S9 67°; C7-C8-S9-H21 -57°,1.3
3,C1-O2-C3-C4 -179°; C5-C6-C7-C8 77°; C6-C7-C8-S9 65°; C7-C8-S9-H21 178°,2.1
4,C1-O2-C3-C4 180°; C5-C6-C7-C8 99°; C6-C7-C8-S9 170°; C7-C8-S9-H21 -179°,2.5
5,C1-O2-C3-C4 0°; C5-C6-C7-C8 100°; C6-C7-C8-S9 175°; C7-C8-S9-H21 -57°,5.9